## Tautomers, calculated (isolated molecules, 298.15 K, ±0.03 eV)

{"tautomer_a": "CC(C)(C)CNC(=O)c1cccc(S(C)(=O)=O)c1", "tautomer_b": "CC(C)(C)CN=C(O)c1cccc(S(C)(=O)=O)c1", "delta_h_a_to_b_ev": 0.584, "delta_g_a_to_b_ev": 0.580}
{"tautomer_a": "CC(C)(C)CNC(=O)c1cccc([N+](=O)[O-])c1", "tautomer_b": "CC(C)(C)CN=C(O)c1cccc([N+](=O)[O-])c1", "delta_h_a_to_b_ev": 0.564, "delta_g_a_to_b_ev": 0.560}
{"tautomer_a": "CC(C)(C)c1cccc(C(=O)NCBr)c1", "tautomer_b": "CC(C)(C)c1cccc(C(O)=NCBr)c1", "delta_h_a_to_b_ev": 0.522, "delta_g_a_to_b_ev": 0.528}
{"tautomer_a": "CC(C)(C)c1cccc(C(=O)NCC#N)c1", "tautomer_b": "CC(C)(C)c1cccc(C(O)=NCC#N)c1", "delta_h_a_to_b_ev": 0.563, "delta_g_a_to_b_ev": 0.560}
{"tautomer_a": "CC(C)(C)c1cccc(C(=O)NCC(=O)O)c1", "tautomer_b": "CC(C)(C)c1cccc(C(O)=NC=C(O)O)c1", "delta_h_a_to_b_ev": 1.357, "delta_g_a_to_b_ev": 1.366}
{"tautomer_a": "CC(C)(C)c1cccc(C(=O)NCC(=O)O)c1", "tautomer_b": "CC(C)(C)c1cccc(C(O)=NCC(=O)O)c1", "delta_h_a_to_b_ev": 0.586, "delta_g_a_to_b_ev": 0.630}
{"tautomer_a": "CC(C)(C)c1cccc(C(=O)NCC(=O)O)c1", "tautomer_b": "CC(C)(C)c1cccc(C(=O)NC=C(O)O)c1", "delta_h_a_to_b_ev": 0.851, "delta_g_a_to_b_ev": 0.896}
{"tautomer_a": "CC(C)(C)c1cccc(C(=O)NCC(F)(F)F)c1", "tautomer_b": "CC(C)(C)c1cccc(C(O)=NCC(F)(F)F)c1", "delta_h_a_to_b_ev": 0.609, "delta_g_a_to_b_ev": 0.608}
{"tautomer_a": "CC(C)(C)c1cccc(C(=O)NCC2CC2)c1", "tautomer_b": "CC(C)(C)c1cccc(C(O)=NCC2CC2)c1", "delta_h_a_to_b_ev": 0.625, "delta_g_a_to_b_ev": 0.616}
{"tautomer_a": "CC(C)(C)c1cccc(C(=O)NCC=O)c1", "tautomer_b": "CC(C)(C)c1cccc(C(=O)NC=CO)c1", "delta_h_a_to_b_ev": 0.297, "delta_g_a_to_b_ev": 0.283}
{"tautomer_a": "CC(C)(C)c1cccc(C(=O)NCC=O)c1", "tautomer_b": "CC(C)(C)c1cccc(C(O)=NC=CO)c1", "delta_h_a_to_b_ev": 0.679, "delta_g_a_to_b_ev": 0.699}
{"tautomer_a": "CC(C)(C)c1cccc(C(=O)NCC=O)c1", "tautomer_b": "CC(C)(C)c1cccc(C(O)=NCC=O)c1", "delta_h_a_to_b_ev": 0.631, "delta_g_a_to_b_ev": 0.663}
{"tautomer_a": "CC(C)(C)c1cccc(C(=O)NCCN)c1", "tautomer_b": "CC(C)(C)c1cccc(C(O)=NCCN)c1", "delta_h_a_to_b_ev": 0.465, "delta_g_a_to_b_ev": 0.504}
{"tautomer_a": "CC(C)(C)c1cccc(C(=O)NCCl)c1", "tautomer_b": "CC(C)(C)c1cccc(C(O)=NCCl)c1", "delta_h_a_to_b_ev": 0.522, "delta_g_a_to_b_ev": 0.528}
{"tautomer_a": "CC(C)(C)c1cccc(C(=O)NCF)c1", "tautomer_b": "CC(C)(C)c1cccc(C(O)=NCF)c1", "delta_h_a_to_b_ev": 0.501, "delta_g_a_to_b_ev": 0.508}
{"tautomer_a": "CC(C)CNC(=O)c1cccc(C#N)c1", "tautomer_b": "CC(C)CN=C(O)c1cccc(C#N)c1", "delta_h_a_to_b_ev": 0.558, "delta_g_a_to_b_ev": 0.565}